# Conformers (calculated, gas phase, atoms numbered as in the SMILES, hydrogens last, from a machine-learned potential, ±0.004 eV)

## CNc1cc(NC)c2ccccc2c1

conformer,shape,energy above the lowest (eV)
1,C1-N2-C3-C4 -167°; C4-C5-N6-C7 -12°,0.000
2,C1-N2-C3-C4 24°; C4-C5-N6-C7 12°,0.058
3,C1-N2-C3-C4 -169°; C4-C5-N6-C7 -106°,0.134
4,C1-N2-C3-C4 24°; C4-C5-N6-C7 106°,0.190

## C#CC[N@@]1C[C@H]1CC=C

conformer,shape,energy above the lowest (eV)
1,C2-C3-N4-C5 84°; C5-C6-C7-C8 149°; C6-C7-C8-C9 -5°,0.000
2,C2-C3-N4-C5 -149°; C5-C6-C7-C8 -89°; C6-C7-C8-C9 -117°,0.008
3,C2-C3-N4-C5 -149°; C5-C6-C7-C8 -89°; C6-C7-C8-C9 7°,0.019
4,C2-C3-N4-C5 -159°; C5-C6-C7-C8 158°; C6-C7-C8-C9 118°,0.020
5,C2-C3-N4-C5 87°; C5-C6-C7-C8 -94°; C6-C7-C8-C9 -115°,0.037

## C=CC/C=C/[C@@H]1C[C@@H]1COC

conformer,shape,energy above the lowest (eV)
1,C1-C2-C3-C4 -14°; C2-C3-C4-C5 102°; C4-C5-C6-C7 -165°; C7-C8-C9-O10 -149°; C8-C9-O10-C11 178°,0.000
2,C1-C2-C3-C4 118°; C2-C3-C4-C5 -114°; C4-C5-C6-C7 -18°; C7-C8-C9-O10 -150°; C8-C9-O10-C11 177°,0.007
3,C1-C2-C3-C4 -116°; C2-C3-C4-C5 10°; C4-C5-C6-C7 -25°; C7-C8-C9-O10 -151°; C8-C9-O10-C11 177°,0.020
4,C1-C2-C3-C4 116°; C2-C3-C4-C5 -12°; C4-C5-C6-C7 -151°; C7-C8-C9-O10 85°; C8-C9-O10-C11 179°,0.030
5,C1-C2-C3-C4 114°; C2-C3-C4-C5 114°; C4-C5-C6-C7 116°; C7-C8-C9-O10 -160°; C8-C9-O10-C11 178°,0.034

## C=CC/C=C/[C@@H]1C[C@H]1COC

conformer,shape,energy above the lowest (eV)
1,C1-C2-C3-C4 -117°; C2-C3-C4-C5 -117°; C4-C5-C6-C7 -20°; C7-C8-C9-O10 151°; C8-C9-O10-C11 178°,0.000
2,C1-C2-C3-C4 -10°; C2-C3-C4-C5 117°; C4-C5-C6-C7 -21°; C7-C8-C9-O10 151°; C8-C9-O10-C11 178°,0.009
3,C1-C2-C3-C4 117°; C2-C3-C4-C5 117°; C4-C5-C6-C7 97°; C7-C8-C9-O10 154°; C8-C9-O10-C11 180°,0.014
4,C1-C2-C3-C4 -10°; C2-C3-C4-C5 116°; C4-C5-C6-C7 97°; C7-C8-C9-O10 153°; C8-C9-O10-C11 179°,0.019
5,C1-C2-C3-C4 118°; C2-C3-C4-C5 121°; C4-C5-C6-C7 28°; C7-C8-C9-O10 153°; C8-C9-O10-C11 179°,0.038

## C=CC/C=C\[C@@H]1C[C@@H]1COC

conformer,shape,energy above the lowest (eV)
1,C1-C2-C3-C4 -10°; C2-C3-C4-C5 109°; C4-C5-C6-C7 -47°; C7-C8-C9-O10 -151°; C8-C9-O10-C11 -179°,0.000
2,C1-C2-C3-C4 117°; C2-C3-C4-C5 118°; C4-C5-C6-C7 156°; C7-C8-C9-O10 -154°; C8-C9-O10-C11 177°,0.019
3,C1-C2-C3-C4 -125°; C2-C3-C4-C5 116°; C4-C5-C6-C7 -54°; C7-C8-C9-O10 -151°; C8-C9-O10-C11 -179°,0.025
4,C1-C2-C3-C4 118°; C2-C3-C4-C5 119°; C4-C5-C6-C7 -60°; C7-C8-C9-O10 -151°; C8-C9-O10-C11 -179°,0.029
5,C1-C2-C3-C4 117°; C2-C3-C4-C5 113°; C4-C5-C6-C7 -156°; C7-C8-C9-O10 87°; C8-C9-O10-C11 180°,0.033

## C=CC/C=C\[C@@H]1C[C@H]1COC

conformer,shape,energy above the lowest (eV)
1,C1-C2-C3-C4 -11°; C2-C3-C4-C5 98°; C4-C5-C6-C7 -157°; C7-C8-C9-O10 134°; C8-C9-O10-C11 63°,0.000
2,C1-C2-C3-C4 -9°; C2-C3-C4-C5 107°; C4-C5-C6-C7 148°; C7-C8-C9-O10 150°; C8-C9-O10-C11 178°,0.008
3,C1-C2-C3-C4 119°; C2-C3-C4-C5 112°; C4-C5-C6-C7 146°; C7-C8-C9-O10 149°; C8-C9-O10-C11 179°,0.013
4,C1-C2-C3-C4 117°; C2-C3-C4-C5 117°; C4-C5-C6-C7 148°; C7-C8-C9-O10 35°; C8-C9-O10-C11 -179°,0.059
5,C1-C2-C3-C4 117°; C2-C3-C4-C5 118°; C4-C5-C6-C7 147°; C7-C8-C9-O10 -83°; C8-C9-O10-C11 -179°,0.062